Conformers (computed, gas phase, atoms numbered as in the SMILES, hydrogens last, machine-learned potential, ±0.004 eV)

N=C/C=C/OC(F)(F)F

conformer	shape	energy above the lowest (eV)
1	N1-C2-C3-C4 180°; C3-C4-O5-C6 180°; C4-O5-C6-F7 180°	0.000
2	N1-C2-C3-C4 180°; C3-C4-O5-C6 180°; C4-O5-C6-F7 -180°	0.042
3	N1-C2-C3-C4 -180°; C3-C4-O5-C6 1°; C4-O5-C6-F7 -61°	0.047
4	N1-C2-C3-C4 0°; C3-C4-O5-C6 -180°; C4-O5-C6-F7 -61°	0.076
5	N1-C2-C3-C4 -180°; C3-C4-O5-C6 0°; C4-O5-C6-F7 -60°	0.087

N=C/C=C\OC(F)(F)F

conformer	shape	energy above the lowest (eV)
1	N1-C2-C3-C4 -180°; C3-C4-O5-C6 179°; C4-O5-C6-F7 -60°	0.000
2	N1-C2-C3-C4 180°; C3-C4-O5-C6 179°; C4-O5-C6-F7 -180°	0.055
3	N1-C2-C3-C4 0°; C3-C4-O5-C6 180°; C4-O5-C6-F7 -61°	0.134
4	N1-C2-C3-C4 3°; C3-C4-O5-C6 178°; C4-O5-C6-F7 180°	0.186
5	N1-C2-C3-C4 179°; C3-C4-O5-C6 0°; C4-O5-C6-F7 -61°	0.232